Effects of one substituent (computed, gas phase, 298.15 K, from a machine-learned potential, ±1.8 kJ/mol):

**Bond dissociation enthalpy**

{"substituent": "vinyl", "molecule": "C=CCC(N)CBr", "product": "C=C[CH]C(N)CBr + [H]", "bond_dissociation_enthalpy_kj_per_mol": 361.1}
{"substituent": "phenyl", "molecule": "NC(CBr)Cc1ccccc1", "product": "NC([CH]c1ccccc1)CBr + [H]", "bond_dissociation_enthalpy_kj_per_mol": 376.0}
{"substituent": "ethynyl", "molecule": "C#CCC(N)CBr", "product": "C#C[CH]C(N)CBr + [H]", "bond_dissociation_enthalpy_kj_per_mol": 377.7}
{"substituent": "mercapto", "molecule": "NC(CS)CBr", "product": "NC([CH]S)CBr + [H]", "bond_dissociation_enthalpy_kj_per_mol": 387.3}
{"substituent": "amino", "molecule": "NCC(N)CBr", "product": "N[CH]C(N)CBr + [H]", "bond_dissociation_enthalpy_kj_per_mol": 388.1}
{"substituent": "dimethylamino", "molecule": "CN(C)CC(N)CBr", "product": "CN(C)[CH]C(N)CBr + [H]", "bond_dissociation_enthalpy_kj_per_mol": 391.1}
{"substituent": "cyano", "molecule": "N#CCC(N)CBr", "product": "N#C[CH]C(N)CBr + [H]", "bond_dissociation_enthalpy_kj_per_mol": 394.6}
{"substituent": "methoxycarbonyl", "molecule": "COC(=O)CC(N)CBr", "product": "COC(=O)[CH]C(N)CBr + [H]", "bond_dissociation_enthalpy_kj_per_mol": 402.9}
{"substituent": "cyclopropyl", "molecule": "NC(CBr)CC1CC1", "product": "NC([CH]C1CC1)CBr + [H]", "bond_dissociation_enthalpy_kj_per_mol": 403.8}
{"substituent": "carboxy", "molecule": "NC(CBr)CC(=O)O", "product": "NC([CH]C(=O)O)CBr + [H]", "bond_dissociation_enthalpy_kj_per_mol": 405.6}
{"substituent": "tert-butyl", "molecule": "CC(C)(C)CC(N)CBr", "product": "CC(C)(C)[CH]C(N)CBr + [H]", "bond_dissociation_enthalpy_kj_per_mol": 407.8}
{"substituent": "isopropyl", "molecule": "CC(C)CC(N)CBr", "product": "CC(C)[CH]C(N)CBr + [H]", "bond_dissociation_enthalpy_kj_per_mol": 415.0}

**Deprotonation enthalpy**

{"substituent": "nitro", "molecule": "O=[N+]([O-])CCCC[N+](=O)[O-]", "product": "O=[N+]([O-])[CH-]CCC[N+](=O)[O-]", "deprotonation_enthalpy_kj_per_mol": 1452.9}
{"substituent": "formyl", "molecule": "O=CCCCC[N+](=O)[O-]", "product": "O=C[CH-]CCC[N+](=O)[O-]", "deprotonation_enthalpy_kj_per_mol": 1469.2}
{"substituent": "carboxy", "molecule": "O=C(O)CCCC[N+](=O)[O-]", "product": "O=C(O)[CH-]CCC[N+](=O)[O-]", "deprotonation_enthalpy_kj_per_mol": 1491.5}
{"substituent": "acetyl", "molecule": "CC(=O)CCCC[N+](=O)[O-]", "product": "CC(=O)[CH-]CCC[N+](=O)[O-]", "deprotonation_enthalpy_kj_per_mol": 1493.5}
{"substituent": "methylsulfonyl", "molecule": "CS(=O)(=O)CCCC[N+](=O)[O-]", "product": "CS(=O)(=O)[CH-]CCC[N+](=O)[O-]", "deprotonation_enthalpy_kj_per_mol": 1498.4}
{"substituent": "methoxycarbonyl", "molecule": "COC(=O)CCCC[N+](=O)[O-]", "product": "COC(=O)[CH-]CCC[N+](=O)[O-]", "deprotonation_enthalpy_kj_per_mol": 1503.9}
{"substituent": "carbamoyl", "molecule": "NC(=O)CCCC[N+](=O)[O-]", "product": "NC(=O)[CH-]CCC[N+](=O)[O-]", "deprotonation_enthalpy_kj_per_mol": 1514.1}
{"substituent": "cyano", "molecule": "N#CCCCC[N+](=O)[O-]", "product": "N#C[CH-]CCC[N+](=O)[O-]", "deprotonation_enthalpy_kj_per_mol": 1520.8}

**Exchange of bromine for chlorine with Cl**

{"substituent": "carboxy", "molecule": "CC(Br)CC(=O)O", "product": "CC(Cl)CC(=O)O + Br", "reaction_enthalpy_kj_per_mol": 7.3}
{"substituent": "H", "molecule": "CC(C)Br", "product": "CC(C)Cl + Br", "reaction_enthalpy_kj_per_mol": 7.4}
{"substituent": "formyl", "molecule": "CC(Br)CC=O", "product": "CC(Cl)CC=O + Br", "reaction_enthalpy_kj_per_mol": 7.4}
{"substituent": "methoxycarbonyl", "molecule": "COC(=O)CC(C)Br", "product": "COC(=O)CC(C)Cl + Br", "reaction_enthalpy_kj_per_mol": 7.4}
{"substituent": "fluoromethyl", "molecule": "CC(Br)CCF", "product": "CC(Cl)CCF + Br", "reaction_enthalpy_kj_per_mol": 7.4}
{"substituent": "chloromethyl", "molecule": "CC(Br)CCCl", "product": "CC(Cl)CCCl + Br", "reaction_enthalpy_kj_per_mol": 7.6}
{"substituent": "ethyl", "molecule": "CCCC(C)Br", "product": "CCCC(C)Cl + Br", "reaction_enthalpy_kj_per_mol": 7.6}
{"substituent": "hydroxymethyl", "molecule": "CC(Br)CCO", "product": "CC(Cl)CCO + Br", "reaction_enthalpy_kj_per_mol": 7.7}
{"substituent": "propargyl", "molecule": "C#CCCC(C)Br", "product": "C#CCCC(C)Cl + Br", "reaction_enthalpy_kj_per_mol": 7.7}
{"substituent": "2-hydroxyethyl", "molecule": "CC(Br)CCCO", "product": "CC(Cl)CCCO + Br", "reaction_enthalpy_kj_per_mol": 7.8}
{"substituent": "hydroxy", "molecule": "CC(Br)CO", "product": "CC(Cl)CO + Br", "reaction_enthalpy_kj_per_mol": 7.8}
{"substituent": "acetoxy", "molecule": "CC(=O)OCC(C)Br", "product": "CC(=O)OCC(C)Cl + Br", "reaction_enthalpy_kj_per_mol": 8.1}